**Computed bonds broken and formed (gas phase, 298.15 K, bond dissociation enthalpies in kJ/mol, machine-learned potential, ±2 kJ/mol)**

CC(F)C=O + O -> O=CC(F)CO + [H][H]
Broken: C-H in CC(F)C=O 430.7, O-H in O 496.4
Formed: C-O in O=CC(F)CO 396.3, H-H in [H][H] 435.4
ΔH = 927.1 - 831.7 = 95.4 kJ/mol

COC(C)(OC)c1ccc(N)cc1 + O -> COC(CO)(OC)c1ccc(N)cc1 + [H][H]
Broken: C-H in COC(C)(OC)c1ccc(N)cc1 429.6, O-H in O 496.4
Formed: C-O in COC(CO)(OC)c1ccc(N)cc1 401.3, H-H in [H][H] 435.4
ΔH = 926.0 - 836.7 = 89.3 kJ/mol

COc1ccc(CCN)cc1 + CCl -> CCc1ccc(OC)cc1 + NCCl
Broken: C-C in COc1ccc(CCN)cc1 295.2, C-Cl in CCl 349.7
Formed: C-C in CCc1ccc(OC)cc1 321.9, C-Cl in NCCl 342.8
ΔH = 644.9 - 664.7 = -19.8 kJ/mol

CC(C)(C)C1CSCS1 + ClCl -> CC(C)(C)C1SCSC1Cl + Cl
Broken: C-H in CC(C)(C)C1CSCS1 376.7, Cl-Cl in ClCl 242.0
Formed: C-Cl in CC(C)(C)C1SCSC1Cl 305.5, H-Cl in Cl 431.1
ΔH = 618.7 - 736.6 = -117.9 kJ/mol